## Enthalpies of isomers, calculated (isolated molecules, 298.15 K, machine-learned potential, ±1 kJ/mol)

### C11H13NOS

isomer: enthalpy above the lowest of these (kJ/mol)
C[S@](=O)C1=CCC[C@H]1c1ccncc1: 0.0
C[S@](=O)C1=CCC[C@@H]1c1ccncc1: 1.1

### C9H16N2O

NC(=O)[C@H]1CC[C@H]2NCCC[C@@H]21: 0.0
NC(=O)[C@H]1CC[C@H]2NCCC[C@H]21: 0.8
NC(=O)[C@H]1CC[C@@H]2NCCC[C@H]21: 2.2
NC(=O)[C@H]1CC[C@@H]2NCCC[C@@H]21: 2.6

### C9H17BrClN3O2S

O=S(=O)(N[C@]1(Cl)CCC[C@H](Br)C1)C1CNNC1: 0.0
O=S(=O)(N[C@]1(Cl)CCC[C@@H](Br)C1)C1CNNC1: 11.3

### C13H16O2

CC(=O)OC/C=C/CCc1ccccc1: 0.0
CC(=O)OC/C=C\CCc1ccccc1: 6.0